Conformers of C=C(CO/C=C/CC)N(C)C (computed, isolated molecules, atoms numbered as in the SMILES, hydrogens last, ±0.4 kJ/mol):

{"conformer": "1", "shape": "C1-C2-C3-O4 101°; C2-C3-O4-C5 179°; C3-O4-C5-C6 1°; C5-C6-C7-C8 120°; C1-C2-N9-C10 -144°", "delta_e_kj_per_mol": 0.0}
{"conformer": "2", "shape": "C1-C2-C3-O4 -101°; C2-C3-O4-C5 -178°; C3-O4-C5-C6 -1°; C5-C6-C7-C8 115°; C1-C2-N9-C10 145°", "delta_e_kj_per_mol": 0.0}
{"conformer": "3", "shape": "C1-C2-C3-O4 -125°; C2-C3-O4-C5 -178°; C3-O4-C5-C6 1°; C5-C6-C7-C8 2°; C1-C2-N9-C10 -145°", "delta_e_kj_per_mol": 2.8}
{"conformer": "4", "shape": "C1-C2-C3-O4 -109°; C2-C3-O4-C5 66°; C3-O4-C5-C6 -164°; C5-C6-C7-C8 117°; C1-C2-N9-C10 7°", "delta_e_kj_per_mol": 4.9}
{"conformer": "5", "shape": "C1-C2-C3-O4 118°; C2-C3-O4-C5 -80°; C3-O4-C5-C6 1°; C5-C6-C7-C8 -118°; C1-C2-N9-C10 -150°", "delta_e_kj_per_mol": 6.9}